**Effects of one substituent, calculated (isolated molecules, 298.15 K, machine-learned potential, ±0.6 kcal/mol)**

Bond dissociation enthalpy

substituent      molecule                  product                           bond dissociation enthalpy (kcal/mol)
isopropenyl      C=C(C)C(N)COC(C)=O        C=C(C)[CH]COC(C)=O + [NH2]        74.6
4-methoxyphenyl  COc1ccc(C(N)COC(C)=O)cc1  COc1ccc([CH]COC(C)=O)cc1 + [NH2]  76.4
4-methylphenyl   CC(=O)OCC(N)c1ccc(C)cc1   CC(=O)OC[CH]c1ccc(C)cc1 + [NH2]   76.7
hydroxy          CC(=O)OCC(N)O             CC(=O)OC[CH]O + [NH2]             84.9
H                CC(=O)OCCN                [CH2]COC(C)=O + [NH2]             87.1
methyl           CC(=O)OCC(C)N             C[CH]COC(C)=O + [NH2]             87.2
hydroxymethyl    CC(=O)OCC(N)CO            CC(=O)OC[CH]CO + [NH2]            87.3
allyl            C=CCC(N)COC(C)=O          C=CC[CH]COC(C)=O + [NH2]          88.0
methoxymethyl    COCC(N)COC(C)=O           COC[CH]COC(C)=O + [NH2]           88.5
fluoromethyl     CC(=O)OCC(N)CF            CC(=O)OC[CH]CF + [NH2]            88.8

substituent                molecule                     product                            bond dissociation enthalpy (kcal/mol)
4-(trifluoromethyl)phenyl  FC(F)(F)c1ccc(C(Br)CCCl)cc1  FC(F)(F)c1ccc([CH]CCCl)cc1 + [Br]  59.4
dihydroxyboryl             OB(O)C(Br)CCCl               OB(O)[CH]CCCl + [Br]               67.0
methoxy                    COC(Br)CCCl                  CO[CH]CCCl + [Br]                  70.5
2-oxopropyl                CC(=O)CC(Br)CCCl             CC(=O)C[CH]CCCl + [Br]             70.6
H                          ClCCCBr                      [CH2]CCCl + [Br]                   71.8
methyl                     CC(Br)CCCl                   C[CH]CCCl + [Br]                   72.0

Oxidation of the sulfur atom with hydrogen peroxide with OO

substituent      molecule                          product                                   reaction enthalpy (kcal/mol)
carboxy          CC(=O)OCSCC(=O)O                  CC(=O)OCS(=O)CC(=O)O + O                  -50.2
methyl           CCSCOC(C)=O                       CCS(=O)COC(C)=O + O                       -50.0
acetamido        CC(=O)NCSCOC(C)=O                 CC(=O)NCS(=O)COC(C)=O + O                 -49.7
carbamoyl        CC(=O)OCSCC(N)=O                  CC(=O)OCS(=O)CC(N)=O + O                  -49.6
benzyl           CC(=O)OCSCCc1ccccc1               CC(=O)OCS(=O)CCc1ccccc1 + O               -49.5
mercapto         CC(=O)OCSCS                       CC(=O)OCS(=O)CS + O                       -49.4
hydroxymethyl    CC(=O)OCSCCO                      CC(=O)OCS(=O)CCO + O                      -49.3
cyclopropyl      CC(=O)OCSCC1CC1                   CC(=O)OCS(=O)CC1CC1 + O                   -49.1
isopropyl        CC(=O)OCSCC(C)C                   CC(=O)OCS(=O)CC(C)C + O                   -49.1
H                CSCOC(C)=O                        CC(=O)OCS(C)=O + O                        -49.0
ethynyl          C#CCSCOC(C)=O                     C#CCS(=O)COC(C)=O + O                     -49.0
ethyl            CCCSCOC(C)=O                      CCCS(=O)COC(C)=O + O                      -48.6
aminomethyl      CC(=O)OCSCCN                      CC(=O)OCS(=O)CCN + O                      -48.3
vinyl            C=CCSCOC(C)=O                     C=CCS(=O)COC(C)=O + O                     -48.1
4-pyridyl        CC(=O)OCSCc1ccncc1                CC(=O)OCS(=O)Cc1ccncc1 + O                -48.1
phenyl           CC(=O)OCSCc1ccccc1                CC(=O)OCS(=O)Cc1ccccc1 + O                -47.9
tert-butyl       CC(=O)OCSCC(C)(C)C                CC(=O)OCS(=O)CC(C)(C)C + O                -47.9
methoxycarbonyl  COC(=O)CSCOC(C)=O                 COC(=O)CS(=O)COC(C)=O + O                 -47.8
acetyl           CC(=O)CSCOC(C)=O                  CC(=O)CS(=O)COC(C)=O + O                  -47.6
amino            CC(=O)OCSCN                       CC(=O)OCS(=O)CN + O                       -47.2
bromo            CC(=O)OCSCBr                      CC(=O)OCS(=O)CBr + O                      -47.0
4-nitrophenyl    CC(=O)OCSCc1ccc([N+](=O)[O-])cc1  CC(=O)OCS(=O)Cc1ccc([N+](=O)[O-])cc1 + O  -46.7
methylsulfonyl   CC(=O)OCSCS(C)(=O)=O              CC(=O)OCS(=O)CS(C)(=O)=O + O              -46.6
formyl           CC(=O)OCSCC=O                     CC(=O)OCS(=O)CC=O + O                     -46.6
cyano            CC(=O)OCSCC#N                     CC(=O)OCS(=O)CC#N + O                     -46.5
methoxy          COCSCOC(C)=O                      COCS(=O)COC(C)=O + O                      -46.5
acetoxy          CC(=O)OCSCOC(C)=O                 CC(=O)OCS(=O)COC(C)=O + O                 -46.3
hydroxy          CC(=O)OCSCO                       CC(=O)OCS(=O)CO + O                       -46.2
dimethylamino    CC(=O)OCSCN(C)C                   CC(=O)OCS(=O)CN(C)C + O                   -45.9
chloro           CC(=O)OCSCCl                      CC(=O)OCS(=O)CCl + O                      -45.8
trifluoromethyl  CC(=O)OCSCC(F)(F)F                CC(=O)OCS(=O)CC(F)(F)F + O                -44.2
nitro            CC(=O)OCSC[N+](=O)[O-]            CC(=O)OCS(=O)C[N+](=O)[O-] + O            -43.7
fluoro           CC(=O)OCSCF                       CC(=O)OCS(=O)CF + O                       -43.3